**Bird cut from potassium bromide, K18Br18, computed**

Root-mean-square spreads of the atoms along three axes (Å): as cut 4.8 × 4.0 × 2.0, relaxed 3.9 × 2.6 × 2.4

Energy released: 9.3 eV, ±2%

As cut (Å):
K (-9.61, -3.21, -0.02); Br (-9.59, 0.01, -0.01); Br (-6.43, -3.16, -0.02); K (-6.41, -0.01, -0.01); Br (-6.38, 0.00, 3.18); K (-3.20, -9.61, -0.02); Br (-3.19, -9.62, 3.21); Br (-3.19, -6.38, -0.05); K (-3.19, -3.18, -0.03); K (-3.17, 0.00, -3.17); Br (-3.21, 0.00, 0.00); K (-3.18, -0.00, 3.20); Br (-3.24, 3.23, 3.19); K (-3.19, 6.39, 3.19); Br (-3.19, 9.61, 3.21); Br (-0.01, -9.61, 0.02); K (-0.00, -9.59, 3.23); K (-0.03, -6.39, -0.01); Br (-0.02, -6.38, 3.22); Br (0.01, -3.20, -0.00); K (-0.01, -3.22, 3.19); Br (-0.00, 0.02, -3.17); K (-0.03, -0.02, 0.01); Br (0.00, -0.00, 3.21); Br (0.02, 3.19, 0.01); K (0.01, 3.19, 3.22); Br (0.04, 6.36, 3.18); K (0.01, 9.59, 3.18); K (3.17, -3.19, 0.01); K (3.19, 0.02, -3.19); Br (3.20, 0.01, -0.00); K (3.20, 0.02, 3.18); Br (6.39, -3.20, 0.01); K (6.38, -3.20, 3.19); K (6.40, -0.02, -0.02); Br (6.41, -0.02, 3.19)

Relaxed (Å):
K -6.82 -4.28 -1.97
Br -7.54 -3.31 0.85
Br -5.63 -1.56 -3.15
K -6.21 -0.66 -0.15
Br -3.53 -2.22 0.42
K -4.87 -4.55 2.12
Br -3.35 -2.86 4.51
Br -4.21 -5.92 -1.61
K -2.82 -3.21 -2.56
K -3.79 1.03 -3.18
Br -3.90 1.57 -0.09
K -3.50 -0.09 2.93
Br -3.12 2.68 4.21
K -0.30 1.76 5.14
Br 2.41 0.88 6.46
Br -2.16 -6.27 2.68
K -1.11 -4.91 5.32
K -1.49 -6.55 -0.30
Br 1.45 -3.74 3.90
Br -0.05 -3.78 -0.81
K -1.11 -3.15 2.20
Br -1.27 -0.68 -3.78
K -1.08 -0.37 -0.57
Br -0.20 -0.02 2.41
Br 0.09 2.56 -1.20
K -1.61 3.31 1.53
Br 1.09 3.97 3.23
K 3.60 3.27 4.95
K 2.62 -3.27 0.88
K 1.49 0.67 -3.23
Br 3.15 -0.54 -0.88
K 2.16 1.84 1.13
Br 5.34 -2.90 2.31
K 3.48 -1.25 4.38
K 5.93 -0.46 0.64
Br 4.84 1.43 2.80


**Chair cut from diamond, C12H18, heated, 1.5 ps at each temperature**

| temperature (K) | bonds left from before heating | pieces | outcome |
| --- | --- | --- | --- |
| 300 | 100% | 1 | holds its shape |
| 700 | 100% | 1 | holds its shape |
| 1100 | 100% | 1 | holds its shape |
| 1600 | 100% | 1 | holds its shape |
| 2200 | 100% | 1 | holds its shape |


**Dumbbell cut from lithium fluoride, Li14F14**

Root-mean-square spreads of the atoms along three axes (Å): as cut 5.2 × 1.4 × 1.3, relaxed 2.7 × 1.6 × 1.1

Energy released: 38.1 eV, ±2%


**Giraffe cut from silver, Ag60**

Root-mean-square spreads of the atoms along three axes (Å): as cut 7.6 × 4.3 × 1.7, relaxed 4.2 × 2.5 × 2.1

Energy released: 30.1 eV, error not measured


**Tree cut from copper, Cu24, heated, 1.5 ps at each temperature**

temperature (K): 300, 700, 1100, 1600, 2200
bonds left from before heating: 100%, 95%, 80%, 66%, 51%
pieces: 1, 1, 1, 1, 1
outcome: bends but holds, bends but holds, rearranges, loses its order, loses its order


**Tree cut from silver, Ag24, heated, 1.5 ps at each temperature**

| temperature (K) | bonds left from before heating | pieces | outcome |
| --- | --- | --- | --- |
| 300 | 100% | 1 | bends but holds |
| 700 | 98% | 1 | bends but holds |
| 1100 | 88% | 1 | bends but holds |
| 1600 | 69% | 1 | loses its order |
| 2200 | 55% | 1 | loses its order |